Electron affinities of radicals (calculated, isolated molecules, 298.15 K, ±0.5 kcal/mol)

radical: anion, electron affinity (kcal/mol)
CC(=O)Nc1nccc(C[NH])n1: CC(=O)Nc1nccc(C[NH-])n1, 36.7
[CH2]C(=O)Nc1nccc(CN)n1: [CH2-]C(=O)Nc1nccc(CN)n1, 46.0
[CH2]C(=O)Nc1nccc(F)n1: [CH2-]C(=O)Nc1nccc(F)n1, 49.4
CC(=O)[N]c1nccc(CN)n1: CC(=O)[N-]c1nccc(CN)n1, 71.2
CC(=O)[N]c1nccc(F)n1: CC(=O)[N-]c1nccc(F)n1, 76.8